Relaxed molecules, calculated positions (Å). Atoms in the order of the SMILES, hydrogens last

23
C5H12N2O3S
C 2.225 -1.454 1.584
S 0.908 -0.405 2.108
O 0.344 -0.936 3.313
O 1.367 0.955 2.062
C -0.346 -0.601 0.837
N 0.048 -0.076 -0.437
C 0.555 -0.934 -1.364
O 0.740 -2.120 -1.169
C -0.160 1.336 -0.734
C -1.620 1.655 -1.004
N -2.086 0.883 -2.151
H 1.857 -2.471 1.496
H 2.613 -1.099 0.635
H 2.979 -1.375 2.364
H -0.565 -1.664 0.755
H -1.207 -0.069 1.241
H 0.782 -0.438 -2.316
H 0.227 1.925 0.096
H 0.422 1.568 -1.624
H -2.212 1.500 -0.095
H -1.689 2.714 -1.250
H -2.185 -0.092 -1.904
H -3.000 1.199 -2.446

Bonds of each atom but hydrogen, with their lengths:
C1: S2 1.763, H12 1.085, H13 1.085, H14 1.088
S2: C1 1.763, O3 1.433, O4 1.436, C5 1.796
O3: S2 1.433
O4: S2 1.436
C5: S2 1.796, N6 1.433, H15 1.088, H16 1.090
N6: C5 1.433, C7 1.361, C9 1.458
C7: N6 1.361, O8 1.216, H17 1.097
O8: C7 1.216
C9: N6 1.458, C10 1.519, H18 1.089, H19 1.088
C10: C9 1.519, N11 1.459, H20 1.096, H21 1.089
N11: C10 1.459, H22 1.011, H23 1.011

Double bonds: S2=O3, S2=O4, C7=O8

SMILES: CS(=O)(=O)CN(C=O)CCN

---

23
C7H11O4P
C -1.715 1.075 -0.543
O -1.825 -0.240 -1.103
P -0.989 -1.420 -0.464
C -1.523 -2.782 -1.472
O -1.106 -1.578 0.988
O 0.513 -1.161 -0.936
C 1.535 -0.934 0.056
C 1.497 0.440 0.599
C 1.015 0.954 1.759
C 1.223 2.366 1.689
C 1.811 2.599 0.489
O 1.989 1.438 -0.192
H -1.873 1.042 0.532
H -2.481 1.676 -1.019
H -0.731 1.492 -0.757
H -0.975 -3.673 -1.173
H -2.587 -2.943 -1.314
H -1.336 -2.571 -2.522
H 1.409 -1.639 0.874
H 2.474 -1.120 -0.459
H 0.544 0.385 2.541
H 0.974 3.107 2.429
H 2.157 3.490 -0.002

Bonds of each atom but hydrogen, with their lengths:
C1: O2 1.434, H13 1.087, H14 1.084, H15 1.090
O2: C1 1.434, P3 1.581
P3: O2 1.581, C4 1.777, O5 1.465, O6 1.596
C4: P3 1.777, H16 1.088, H17 1.088, H18 1.087
O5: P3 1.465
O6: P3 1.596, C7 1.442
C7: O6 1.442, C8 1.478, H19 1.087, H20 1.087
C8: C7 1.478, C9 1.357, O12 1.365
C9: C8 1.357, C10 1.429, H21 1.076
C10: C9 1.429, C11 1.356, H22 1.076
C11: C10 1.356, O12 1.358, H23 1.075
O12: C8 1.365, C11 1.358

Double bond: P3=O5
Aromatic bonds: C8:C9, C8:O12, C9:C10, C10:C11, C11:O12

SMILES: CO[P@](C)(=O)OCc1ccco1